## Geometry (calculated, gas phase, Å, at the energy minimum)

### NN(C=O)c1ccccc1NS(=O)(=O)[C@H]1C[C@H]2CNCC[C@@H]21, C14H20N4O3S

42
C14H20N4O3S
N -1.47 0.77 -2.43
N -1.32 2.17 -2.26
C -2.14 2.99 -2.97
O -2.92 2.58 -3.80
C -0.41 2.64 -1.27
C 0.50 3.62 -1.62
C 1.34 4.18 -0.67
C 1.28 3.73 0.64
C 0.39 2.73 1.00
C -0.47 2.17 0.05
N -1.43 1.18 0.35
S -1.50 0.30 1.74
O -2.60 -0.58 1.55
O -1.45 1.20 2.85
C -0.02 -0.66 1.75
C 0.07 -1.79 2.82
C 0.87 -2.57 1.75
C 0.88 -4.04 1.38
N 1.50 -4.17 0.05
C 0.95 -3.29 -0.98
C 0.86 -1.78 -0.64
C 0.14 -1.76 0.69
H -2.36 0.68 -2.93
H -0.75 0.47 -3.09
H -2.03 4.04 -2.69
H 0.54 3.94 -2.66
H 2.05 4.96 -0.95
H 1.92 4.15 1.39
H 0.32 2.41 2.03
H -1.74 0.65 -0.46
H 0.83 0.03 1.80
H 0.56 -1.55 3.76
H -0.91 -2.21 2.99
H 1.91 -2.22 1.79
H 1.44 -4.67 2.07
H -0.14 -4.42 1.32
H 2.49 -4.00 0.14
H 1.55 -3.43 -1.88
H -0.06 -3.64 -1.21
H 1.86 -1.35 -0.54
H 0.32 -1.25 -1.43
H -0.86 -2.20 0.56

Rotational constants (GHz): 0.377, 0.175, 0.157

### NN(C=O)c1ccccc1NS(=O)(=O)[C@H]1C[C@@H]2CNCC[C@H]21, C14H20N4O3S

42
C14H20N4O3S
N -0.90 2.06 3.24
N -1.44 0.83 2.79
C -0.89 -0.32 3.27
O -0.04 -0.33 4.14
C -2.31 0.85 1.67
C -3.51 0.14 1.74
C -4.34 0.06 0.63
C -3.99 0.73 -0.54
C -2.82 1.48 -0.60
C -1.96 1.53 0.50
N -0.75 2.25 0.42
S 0.48 1.75 -0.55
O 1.52 2.70 -0.36
O -0.07 1.50 -1.85
C 1.04 0.22 0.15
C 0.16 -1.04 -0.14
C 1.07 -1.32 -1.36
C 1.66 -2.59 -1.90
N 2.75 -2.23 -2.83
C 3.74 -1.28 -2.29
C 3.19 0.01 -1.65
C 2.15 -0.49 -0.67
H -1.57 2.46 3.89
H -0.09 1.78 3.80
H -1.29 -1.21 2.78
H -3.77 -0.35 2.66
H -5.26 -0.51 0.68
H -4.64 0.69 -1.40
H -2.54 2.01 -1.50
H -0.42 2.56 1.33
H 1.28 0.45 1.19
H 0.29 -1.76 0.66
H -0.90 -0.88 -0.33
H 0.68 -0.73 -2.19
H 0.95 -3.21 -2.45
H 2.09 -3.20 -1.10
H 2.34 -1.83 -3.66
H 4.43 -1.04 -3.10
H 4.31 -1.82 -1.53
H 2.72 0.65 -2.41
H 4.00 0.57 -1.19
H 2.66 -1.14 0.06

Rotational constants (GHz): 0.417, 0.185, 0.177

### NN(C/C(=C\N1CCCCC1)OCS)c1cccnc1, C14H22N4OS

42
C14H22N4OS
N -2.88 0.22 -2.64
N -2.17 0.69 -1.51
C -0.72 0.80 -1.66
C 0.02 -0.50 -1.51
C 0.99 -0.72 -0.61
N 1.38 0.29 0.32
C 2.62 0.94 -0.09
C 2.97 2.07 0.87
C 3.09 1.54 2.30
C 1.82 0.78 2.68
C 1.51 -0.29 1.66
O -0.44 -1.42 -2.42
C 0.06 -2.73 -2.34
S 1.72 -2.96 -3.02
C -2.67 0.27 -0.28
C -1.93 0.41 0.89
C -2.51 0.04 2.10
C -3.80 -0.46 2.11
N -4.52 -0.61 1.00
C -3.97 -0.26 -0.16
H -2.38 -0.56 -3.05
H -2.93 0.97 -3.32
H -0.54 1.20 -2.66
H -0.33 1.51 -0.94
H 1.53 -1.66 -0.57
H 3.45 0.21 -0.12
H 2.49 1.33 -1.10
H 2.18 2.82 0.83
H 3.90 2.54 0.56
H 3.28 2.35 3.00
H 3.94 0.86 2.36
H 0.98 1.48 2.72
H 1.92 0.33 3.67
H 0.58 -0.80 1.89
H 2.32 -1.05 1.66
H -0.64 -3.35 -2.89
H 0.09 -3.07 -1.30
H 1.34 -2.96 -4.30
H -0.92 0.79 0.87
H -1.96 0.15 3.02
H -4.28 -0.76 3.04
H -4.57 -0.39 -1.05

Rotational constants (GHz): 0.309, 0.258, 0.168

### NN(CCO)c1cccc(C(F)(F)F)n1, C8H10F3N3O

25
C8H10F3N3O
N -1.00 -2.17 -1.32
N -0.05 -1.17 -1.04
C 1.30 -1.58 -0.68
C 1.43 -1.98 0.78
O 0.53 -3.07 1.02
C -0.53 0.04 -0.61
C -1.89 0.39 -0.75
C -2.29 1.63 -0.33
C -1.36 2.53 0.21
C -0.07 2.08 0.31
C 1.02 2.94 0.90
F 1.56 2.37 1.98
F 2.01 3.15 0.03
F 0.56 4.14 1.27
N 0.36 0.87 -0.08
H -0.77 -2.58 -2.21
H -0.92 -2.88 -0.60
H 1.99 -0.77 -0.88
H 1.55 -2.43 -1.31
H 1.18 -1.13 1.41
H 2.46 -2.28 0.98
H 0.48 -3.21 1.97
H -2.58 -0.33 -1.17
H -3.33 1.93 -0.43
H -1.64 3.51 0.55

Rotational constants (GHz): 0.971, 0.387, 0.313

### NN(CNc1ccc2c(c1)CCCC2)c1cccc2ccncc12, C20H22N4

46
C20H22N4
N 0.37 -1.87 3.95
N 0.80 -0.74 3.21
C -0.37 0.13 3.04
N -1.48 -0.51 2.39
C -1.86 -0.25 1.07
C -3.17 -0.53 0.67
C -3.56 -0.32 -0.65
C -2.67 0.18 -1.61
C -1.36 0.46 -1.21
C -0.97 0.25 0.12
C -0.35 1.02 -2.18
C -0.75 0.81 -3.63
C -2.19 1.25 -3.84
C -3.12 0.36 -3.03
C 1.51 -0.99 2.01
C 1.47 -2.19 1.34
C 2.15 -2.35 0.11
C 2.86 -1.32 -0.45
C 2.96 -0.09 0.24
C 3.70 1.01 -0.25
C 3.78 2.15 0.49
N 3.22 2.30 1.71
C 2.51 1.29 2.18
C 2.31 0.07 1.48
H -0.18 -2.49 3.35
H 1.20 -2.37 4.24
H -0.67 0.43 4.04
H -0.06 1.01 2.48
H -2.26 -0.71 2.99
H -3.88 -0.91 1.39
H -4.57 -0.54 -0.94
H 0.05 0.46 0.38
H 0.63 0.56 -1.97
H -0.23 2.09 -1.99
H -0.07 1.37 -4.28
H -0.65 -0.24 -3.89
H -2.46 1.22 -4.89
H -2.30 2.29 -3.51
H -4.14 0.76 -3.04
H -3.18 -0.63 -3.52
H 0.90 -3.02 1.72
H 2.08 -3.30 -0.41
H 3.36 -1.44 -1.40
H 4.20 0.93 -1.21
H 4.34 3.01 0.13
H 2.09 1.41 3.17

Rotational constants (GHz): 0.336, 0.198, 0.152

### NN(CO)[C@H]1[C@H](/C=C/c2ccoc2)CS[C@@H]2NCC[C@]21Cl, C14H20ClN3O2S

41
C14H20ClN3O2S
N -0.92 -1.09 1.63
N -1.41 -0.61 0.39
C -2.16 0.62 0.51
O -3.39 0.38 1.14
C -0.40 -0.67 -0.66
C 0.96 -0.03 -0.25
C 0.82 1.45 -0.13
C 1.13 2.14 0.98
C 1.01 3.58 1.13
C 0.54 4.55 0.18
C 0.61 5.75 0.80
O 1.08 5.61 2.07
C 1.31 4.29 2.25
C 2.07 -0.37 -1.25
S 2.62 -2.10 -1.12
C 1.04 -2.83 -0.64
N 0.93 -4.21 -1.07
C -0.53 -4.50 -1.06
C -1.27 -3.16 -0.85
C -0.21 -2.11 -1.18
Cl -0.10 -2.04 -3.00
H -0.51 -0.32 2.16
H -1.74 -1.40 2.16
H -2.29 1.03 -0.49
H -1.66 1.36 1.14
H -3.85 -0.28 0.62
H -0.80 -0.09 -1.49
H 1.25 -0.44 0.72
H 0.45 1.98 -1.00
H 1.51 1.60 1.84
H 0.21 4.38 -0.83
H 0.37 6.75 0.50
H 1.69 4.00 3.21
H 2.95 0.22 -1.02
H 1.76 -0.15 -2.27
H 0.94 -2.78 0.44
H 1.26 -4.25 -2.03
H -0.81 -4.98 -2.00
H -0.76 -5.19 -0.25
H -1.55 -3.04 0.19
H -2.15 -3.06 -1.47

Rotational constants (GHz): 0.475, 0.143, 0.126